## Bond lengths and angles (computed, gas phase, atoms numbered as in the SMILES, hydrogens last)

### C[C@@H]1C[C@@H](CNP(C)C)CCCN1

| bond | length (Å) |
| --- | --- |
| C1-C2 | 1.523 |
| C2-C3 | 1.532 |
| C3-C4 | 1.529 |
| C4-C5 | 1.532 |
| C5-N6 | 1.454 |
| N6-P7 | 1.695 |
| P7-C8 | 1.833 |
| P7-C9 | 1.840 |
| C4-C10 | 1.534 |
| C10-C11 | 1.529 |
| C11-C12 | 1.534 |
| C12-N13 | 1.457 |
| N13-C2 | 1.463 |

| angle | value (degrees) |
| --- | --- |
| C1-C2-C3 | 109.9 |
| C1-C2-N13 | 109.2 |
| C3-C2-N13 | 112.6 |
| C2-C3-C4 | 116.7 |
| C3-C4-C5 | 110.8 |
| C3-C4-C10 | 115.0 |
| C5-C4-C10 | 111.1 |
| C4-C5-N6 | 111.6 |
| C5-N6-P7 | 125.5 |
| N6-P7-C8 | 100.9 |
| N6-P7-C9 | 104.5 |
| C8-P7-C9 | 97.9 |
| C4-C10-C11 | 114.9 |
| C10-C11-C12 | 114.1 |

### CO/C(C)=N/CCO

| bond | length (Å) |
| --- | --- |
| C1-O2 | 1.425 |
| O2-C3 | 1.347 |
| C3-C4 | 1.497 |
| C3=N5 | 1.268 |
| N5-C6 | 1.455 |
| C6-C7 | 1.515 |
| C7-O8 | 1.412 |

| angle | value (degrees) |
| --- | --- |
| C1-O2-C3 | 115.6 |
| O2-C3-C4 | 111.7 |
| O2-C3-N5 | 121.0 |
| C4-C3-N5 | 127.3 |
| C3-N5-C6 | 118.2 |
| N5-C6-C7 | 107.8 |
| C6-C7-O8 | 110.7 |

### CO/C(C)=N\CCO

| bond | length (Å) |
| --- | --- |
| C1-O2 | 1.422 |
| O2-C3 | 1.361 |
| C3-C4 | 1.496 |
| C3=N5 | 1.266 |
| N5-C6 | 1.458 |
| C6-C7 | 1.514 |
| C7-O8 | 1.414 |

| angle | value (degrees) |
| --- | --- |
| C1-O2-C3 | 119.2 |
| O2-C3-C4 | 118.9 |
| O2-C3-N5 | 120.0 |
| C4-C3-N5 | 121.1 |
| C3-N5-C6 | 117.9 |
| N5-C6-C7 | 107.7 |
| C6-C7-O8 | 110.9 |